Calculated reaction enthalpies from bond strengths (isolated molecules, 298.15 K, bond dissociation enthalpies in kcal/mol, machine-learned potential, ±0.6 kcal/mol)

C=CC(CC(C=C)S(C)(=O)=O)c1ccccc1 + Cl (hydrogen chloride) -> C=CC(CC(Cl)(C=C)c1ccccc1)S(C)(=O)=O + [H][H] (hydrogen)
Broken: C-H in C=CC(CC(C=C)S(C)(=O)=O)c1ccccc1 79.0, Cl-H in Cl (hydrogen chloride) 103.0
Formed: C-Cl in C=CC(CC(Cl)(C=C)c1ccccc1)S(C)(=O)=O 60.9, H-H in [H][H] (hydrogen) 104.1
ΔH = 182.0 - 165.0 = 17.0 kcal/mol

C=CC(CC(C=C)S(C)=O)C(=O)OC + C (methane) -> CS(C)=O (dimethyl sulfoxide) + C=CCCC(C=C)C(=O)OC
Broken: S-C in C=CC(CC(C=C)S(C)=O)C(=O)OC 40.8, C-H in C (methane) 104.7
Formed: S-C in CS(C)=O (dimethyl sulfoxide) 54.2, C-H in C=CCCC(C=C)C(=O)OC 86.6
ΔH = 145.5 - 140.8 = 4.7 kcal/mol